Calculated isomers (isolated molecules, 298.15 K):

**C8H13NO5 (±0.03 eV)**

isomer	ΔH relative to the lowest isomer listed (eV)
COC(=O)CN(C)C(=O)COC(C)=O	1.294
CC(=O)O[C@H]1CN(OC(C)=O)CCO1	2.963
COC(=O)CC(=O)O[C@H](C)CC(N)=O	0.520
COC(=O)[C@H]1CN(C(=O)OC)CCO1	1.843
COC(=O)CC(=O)N(C)COC(C)=O	1.095
CC(C)(C)CC(=O)OC(=O)C[N+](=O)[O-]	3.972
C[C@H](CC(N)=O)OC(=O)CCC(=O)O	0.000
CC(=O)OCN(C)C(=O)CCC(=O)O	0.579

**C8H16N2O3 (±0.01 eV)**

isomer	ΔH relative to the lowest isomer listed (eV)
CO/C(CCCO)=N\CNC(C)=O	0.177
CO/C(CCCO)=N/CNC(C)=O	0.000

**C12H14N4O4S2 (±0.04 eV)**

isomer	ΔH relative to the lowest isomer listed (eV)
COCc1cc(CNC(C)=O)c(C(=O)c2snnc2NO)s1	1.235
O=Cc1nc2cc(NS(=O)(=O)[C@H]3CCS[C@@H]3NO)ccc2[nH]1	0.000

**C14H19N3OS (±0.013 eV)**

isomer	ΔH relative to the lowest isomer listed (eV)
C(=N/[C@H]1CC[C@]23NCC[C@H]2CCS[C@@H]13)/c1ncco1	0.119
C(=N/[C@H]1CC[C@@]23NCC[C@@H]2CCS[C@H]13)/c1ncco1	0.000
C(=N/[C@H]1CC[C@]23NCC[C@@H]2CCS[C@H]13)/c1ncco1	0.082

**C12H21N5O2S (±0.013 eV)**

isomer	ΔH relative to the lowest isomer listed (eV)
CCONCN(C)c1nccn1CS[C@H]1N[C@@H]1C(C)=O	0.094
CCONCN(C)c1nccn1CS[C@H]1N[C@H]1C(C)=O	0.000

**C7H12N2O2 (±0.02 eV)**

isomer	ΔH relative to the lowest isomer listed (eV)
CC(C)COC(=O)[C@H](N)C#N	0.534
C=CCNC(=O)[C@H](N)[C@H]1CO1	1.869
CC(C)(C)N(CC#N)C(=O)O	0.000
COCC(C)(C)c1ncon1	1.904
CC(C)CC(=O)/N=C/C(N)=O	0.113